# Calculated enthalpies of isomers of C7H13N (isolated molecules, 298.15 K, from a machine-learned potential, ±0.008 eV)

isomer	ΔH relative to the lowest isomer listed (eV)
N[C@H]1CC[C@H]1C1CC1	0.039
N[C@H]1CC[C@@H]1C1CC1	0.000